Calculated conformers (isolated molecules, atoms numbered as in the SMILES, hydrogens last, ±0.1 kcal/mol):

O=C(Oc1ccccc1)c1cnncc1/C=N\O:

conformer	shape	ΔE (kcal/mol)
1	O1-C2-O3-C4 -2°; C2-O3-C4-C5 -75°; O1-C2-C10-C11 175°; C14-C15-C16-N17 -48°; C16-N17-O18-H27 -177°	0.00
2	O1-C2-O3-C4 0°; C2-O3-C4-C5 -78°; O1-C2-C10-C11 174°; C14-C15-C16-N17 51°; C16-N17-O18-H27 178°	0.05
3	O1-C2-O3-C4 -1°; C2-O3-C4-C5 -125°; O1-C2-C10-C11 1°; C14-C15-C16-N17 56°; C16-N17-O18-H27 179°	0.67
4	O1-C2-O3-C4 2°; C2-O3-C4-C5 125°; O1-C2-C10-C11 9°; C14-C15-C16-N17 -59°; C16-N17-O18-H27 -180°	0.70

O=C(Oc1ccccc1)c1cscn1:

conformer	shape	ΔE (kcal/mol)
1	O1-C2-O3-C4 0°; C2-O3-C4-C5 -60°; O1-C2-C10-C11 2°	0.00
2	O1-C2-O3-C4 0°; C2-O3-C4-C5 -91°; O1-C2-C10-C11 0°	0.13
3	O1-C2-O3-C4 1°; C2-O3-C4-C5 -114°; O1-C2-C10-C11 -179°	0.56
4	O1-C2-O3-C4 -149°; C2-O3-C4-C5 49°; O1-C2-C10-C11 24°	4.48

O=C(Oc1ccccc1)c1nnsn1:

conformer	shape	ΔE (kcal/mol)
1	O1-C2-O3-C4 -1°; C2-O3-C4-C5 -126°; O1-C2-C10-N11 177°	0.00
2	O1-C2-O3-C4 0°; C2-O3-C4-C5 -59°; O1-C2-C10-N11 5°	0.00
3	O1-C2-O3-C4 -2°; C2-O3-C4-C5 -127°; O1-C2-C10-N11 -14°	0.06
4	O1-C2-O3-C4 163°; C2-O3-C4-C5 -60°; O1-C2-C10-N11 125°	3.62